# Isomers (calculated, gas phase, 298.15 K)

## C10H7BrF3NO3 (±0.3 kcal/mol)

isomer: ΔH relative to the lowest isomer listed (kcal/mol)
O=C(O)[C@H]1C[C@H](OC(F)(F)F)c2c1ccnc2Br: 0.0
O=C(O)[C@H]1C[C@@H](OC(F)(F)F)c2c1ccnc2Br: 0.9

## C3H6FNO (±0.16 kcal/mol)

CO[C@H]1N[C@@H]1F: 0.0
CO[C@H]1N[C@H]1F: 1.8

## C3H10N2Si (±0.16 kcal/mol)

NC/C=N/C[SiH3]: 0.0
NC/C=N\C[SiH3]: 3.8

## C6H14O3Si (±0.5 kcal/mol)

CC(=O)O[SiH2]OCC(C)C: 0.0
C[Si](C)(C)[C@H](O)C(=O)CO: 47.6
COCC[C@H]([SiH3])OC(C)=O: 78.2
O=C(CCCO)C[C@H](O)[SiH3]: 79.3
CC(=O)CCOCOC[SiH3]: 92.6

## C6H13NO2 (±0.4 kcal/mol)

CC(C)(C)[C@H](N)C(=O)O: 0.0
CC(C)(C)NCC(=O)O: 4.6
CN[C@H](C(=O)O)C(C)C: 7.8
COC(=O)[C@H](N)C(C)C: 11.2
N[C@H]1CCC[C@@H](CO)O1: 18.3

## C7H8ClNO (±0.2 kcal/mol)

N#C[C@H]1CCC(=O)[C@H](Cl)C1: 0.0
N#C[C@H]1CCC(=O)[C@@H](Cl)C1: 1.8